Bond dissociation enthalpies (computed, isolated molecules, 298.15 K, ±0.02 eV):

CC(C)(C)C1CN(C(N)=O)CCO1:

bond: radicals formed | bond dissociation enthalpy (eV)
- C-C: [CH3] + C[C](C)C1CN(C(N)=O)CCO1 | 3.779
- C-C: C[C](C)C + NC(=O)N1C[CH]OCC1 | 3.697
- C-N: CC(C)(C)C1C[N]CCO1 + N[C]=O | 3.839
- C-N: CC(C)(C)C1CN([C]=O)CCO1 + [NH2] | 4.099
- C-H: [CH2]C(C)(C)C1CN(C(N)=O)CCO1 + [H] | 4.408
- C-H: CC(C)(C)[C]1CN(C(N)=O)CCO1 + [H] | 4.153
- C-H: CC(C)(C)C1[CH]N(C(N)=O)CCO1 + [H] | 3.989
- N-H: CC(C)(C)C1CN(C([NH])=O)CCO1 + [H] | 4.612
- C-H: CC(C)(C)C1CN(C(N)=O)[CH]CO1 + [H] | 4.073
- C-H: CC(C)(C)C1CN(C(N)=O)C[CH]O1 + [H] | 4.204

C=Cc1ccc(C(F)(F)F)o1:

- C-C: [CH]=C + FC(F)(F)c1cc[c]o1 | 5.507
- C-C: C=Cc1cc[c]o1 + F[C](F)F | 5.009
- C-F: C=Cc1ccc([C](F)F)o1 + [F] | 5.037
- C-H: [CH]=Cc1ccc(C(F)(F)F)o1 + [H] | 4.902
- C-H: C=[C]c1ccc(C(F)(F)F)o1 + [H] | 4.546
- C-H: C=Cc1[c]cc(C(F)(F)F)o1 + [H] | 5.229
- C-H: C=Cc1c[c]c(C(F)(F)F)o1 + [H] | 5.252

NC(=O)c1ccnc(C=O)c1:

- C-N: [NH2] + O=[C]c1ccnc(C=O)c1 | 4.357
- C-C: N[C]=O + O=Cc1c[c]ccn1 | 4.306
- C-C: NC(=O)c1c[c]ncc1 + [CH]=O | 4.093
- N-H: [NH]C(=O)c1ccnc(C=O)c1 + [H] | 4.861
- C-H: NC(=O)c1[c]cnc(C=O)c1 + [H] | 4.908
- C-H: NC(=O)c1c[c]nc(C=O)c1 + [H] | 4.716
- C-H: NC(=O)c1ccnc([C]=O)c1 + [H] | 4.068
- C-H: NC(=O)c1[c]c(C=O)ncc1 + [H] | 4.909

CC(C)(C)CCCCC[N+](=O)[O-]:

- C-C: [CH3] + C[C](C)CCCCC[N+](=O)[O-] | 3.776
- C-C: C[C](C)C + [CH2]CCCC[N+](=O)[O-] | 3.745
- C-C: [CH2]C(C)(C)C + [CH2]CCC[N+](=O)[O-] | 3.857
- C-C: [CH2]CC(C)(C)C + [CH2]CC[N+](=O)[O-] | 3.861
- C-C: [CH2]CCC(C)(C)C + [CH2]C[N+](=O)[O-] | 3.950
- C-C: [CH2]CCCC(C)(C)C + [CH2][N+](=O)[O-] | 3.950
- C-H: [CH2]C(C)(C)CCCCC[N+](=O)[O-] + [H] | 4.421
- C-H: CC(C)(C)[CH]CCCC[N+](=O)[O-] + [H] | 4.299
- C-H: CC(C)(C)C[CH]CCC[N+](=O)[O-] + [H] | 4.276
- C-H: CC(C)(C)CC[CH]CC[N+](=O)[O-] + [H] | 4.312
- C-H: CC(C)(C)CCC[CH]C[N+](=O)[O-] + [H] | 4.291
- C-H: CC(C)(C)CCCC[CH][N+](=O)[O-] + [H] | 4.191
- C-N: [CH2]CCCCC(C)(C)C + O=[N+][O-] | 2.713

CS(=O)(=O)N1CCN(C(=O)O)CC1:

- C-S: [CH3] + O=C(O)N1CCN([S](=O)=O)CC1 | 3.216
- N-S: C[S](=O)=O + O=C(O)N1CC[N]CC1 | 3.123
- C-N: CS(=O)(=O)N1CC[N]CC1 + O=[C]O | 4.231
- C-O: CS(=O)(=O)N1CCN([C]=O)CC1 + [OH] | 4.691
- C-H: [CH2]S(=O)(=O)N1CCN(C(=O)O)CC1 + [H] | 4.493
- C-H: CS(=O)(=O)N1[CH]CN(C(=O)O)CC1 + [H] | 4.156
- C-H: CS(=O)(=O)N1C[CH]N(C(=O)O)CC1 + [H] | 4.150
- O-H: CS(=O)(=O)N1CCN(C([O])=O)CC1 + [H] | 4.714

CN(C)C1CC(C2CC2)C(=O)O1:

- C-N: [CH3] + C[N]C1CC(C2CC2)C(=O)O1 | 3.518
- C-N: C[N]C + O=C1O[CH]CC1C1CC1 | 3.607
- C-C: CN(C)C1C[CH]C(=O)O1 + [CH]1CC1 | 4.012
- C-H: [CH2]N(C)C1CC(C2CC2)C(=O)O1 + [H] | 4.122
- C-H: CN(C)[C]1CC(C2CC2)C(=O)O1 + [H] | 4.077
- C-H: CN(C)C1[CH]C(C2CC2)C(=O)O1 + [H] | 4.269
- C-H: CN(C)C1C[C](C2CC2)C(=O)O1 + [H] | 3.764
- C-H: CN(C)C1CC([C]2CC2)C(=O)O1 + [H] | 4.572
- C-H: CN(C)C1CC(C2[CH]C2)C(=O)O1 + [H] | 4.727

CSC1CCCC(S)C1:

- C-S: [CH3] + [S]C1CCCC(S)C1 | 3.178
- C-S: C[S] + SC1C[CH]CCC1 | 3.143
- C-S: CSC1C[CH]CCC1 + [SH] | 3.247
- C-H: [CH2]SC1CCCC(S)C1 + [H] | 4.053
- C-H: CS[C]1CCCC(S)C1 + [H] | 4.006
- C-H: CSC1[CH]CCC(S)C1 + [H] | 4.263
- C-H: CSC1C[CH]CC(S)C1 + [H] | 4.289
- C-H: CSC1CC[CH]C(S)C1 + [H] | 4.335
- C-H: CSC1CCC[C](S)C1 + [H] | 4.040
- S-H: CSC1CCCC([S])C1 + [H] | 3.672
- C-H: CSC1[CH]C(S)CCC1 + [H] | 4.304

N#CCNC(=O)OCN:

- C-C: [C]#N + [CH2]NC(=O)OCN | 4.710
- C-N: [CH2]C#N + [NH]C(=O)OCN | 3.642
- C-N: N#CC[NH] + NCO[C]=O | 4.346
- C-O: N#CCN[C]=O + NC[O] | 4.343
- C-O: N#CCNC([O])=O + [CH2]N | 3.883
- C-N: [CH2]OC(=O)NCC#N + [NH2] | 3.955
- C-H: N#C[CH]NC(=O)OCN + [H] | 3.650
- N-H: N#CC[N]C(=O)OCN + [H] | 4.734
- C-H: N#CCNC(=O)O[CH]N + [H] | 4.230
- N-H: N#CCNC(=O)OC[NH] + [H] | 4.508